## Conformers (computed, isolated molecules, atoms numbered as in the SMILES, hydrogens last, ±0.4 kJ/mol)

### NN[C@@H]1CC[C@@](/C=N\c2ccnnn2)(NO)C[C@@H](C(F)(F)F)C1

conformer: shape | relative energy (kJ/mol)
1: H24-N1-N2-C3 -153°; N1-N2-C3-C4 74°; C5-C6-C7-N8 -164°; C7-N8-C9-C10 128°; C5-C6-N15-O16 66°; hydrogen bond N15-H···N14 2.19 Å | 0.0
2: H24-N1-N2-C3 32°; N1-N2-C3-C4 -69°; C5-C6-C7-N8 147°; C7-N8-C9-C10 101°; C5-C6-N15-O16 -44°; hydrogen bond O16-H···N14 1.91 Å | 0.5
3: H24-N1-N2-C3 -88°; N1-N2-C3-C4 -163°; C5-C6-C7-N8 116°; C7-N8-C9-C10 122°; C5-C6-N15-O16 62°; hydrogen bond N15-H···N14 2.16 Å | 2.3
4: H24-N1-N2-C3 -89°; N1-N2-C3-C4 -163°; C5-C6-C7-N8 150°; C7-N8-C9-C10 -117°; C5-C6-N15-O16 56° | 9.9

### NN[C@@H]1CC[C@@](/C=N\c2ccnnn2)(NO)C[C@H](C(F)(F)F)C1

1: H24-N1-N2-C3 -153°; N1-N2-C3-C4 -163°; C5-C6-C7-N8 151°; C7-N8-C9-C10 101°; C5-C6-N15-O16 -48°; hydrogen bond O16-H···N14 1.91 Å | 0.0
2: H24-N1-N2-C3 155°; N1-N2-C3-C4 -73°; C5-C6-C7-N8 -89°; C7-N8-C9-C10 -121°; C5-C6-N15-O16 -162° | 10.0
3: H24-N1-N2-C3 -94°; N1-N2-C3-C4 -173°; C5-C6-C7-N8 85°; C7-N8-C9-C10 -99°; C5-C6-N15-O16 172°; hydrogen bond O16-H···N14 1.95 Å | 11.4
4: H24-N1-N2-C3 -34°; N1-N2-C3-C4 52°; C5-C6-C7-N8 148°; C7-N8-C9-C10 102°; C5-C6-N15-O16 -44°; hydrogen bond O16-H···N14 1.92 Å | 11.5
5: H24-N1-N2-C3 -89°; N1-N2-C3-C4 56°; C5-C6-C7-N8 15°; C7-N8-C9-C10 100°; C5-C6-N15-O16 -67° | 14.5